Conformers (calculated, gas phase, atoms numbered as in the SMILES, hydrogens last, machine-learned potential, ±0.4 kJ/mol)

CC#CC/C(=N/CF)OC:

conformer: shape | ΔE (kJ/mol)
1: C3-C4-C5-N6 -111°; C5-N6-C7-F8 178°; C4-C5-O9-C10 11° | 0.0
2: C3-C4-C5-N6 111°; C5-N6-C7-F8 -177°; C4-C5-O9-C10 -11° | 0.0
3: C3-C4-C5-N6 -111°; C5-N6-C7-F8 69°; C4-C5-O9-C10 13° | 8.5
4: C3-C4-C5-N6 -111°; C5-N6-C7-F8 -70°; C4-C5-O9-C10 10° | 9.6
5: C3-C4-C5-N6 -1°; C5-N6-C7-F8 180°; C4-C5-O9-C10 -1° | 9.6

CC#CC/C(=N\CF)OC:

1: C3-C4-C5-N6 61°; C5-N6-C7-F8 154°; C4-C5-O9-C10 -179° | 0.0
2: C3-C4-C5-N6 -83°; C5-N6-C7-F8 -71°; C4-C5-O9-C10 -177° | 1.2
3: C3-C4-C5-N6 -134°; C5-N6-C7-F8 -62°; C4-C5-O9-C10 180° | 4.1
4: C3-C4-C5-N6 -103°; C5-N6-C7-F8 54°; C4-C5-O9-C10 -178° | 5.5

CC#CC/C(=N/CN)OC:

1: C3-C4-C5-N6 111°; C5-N6-C7-N8 -177°; N6-C7-N8-H18 58°; C4-C5-O9-C10 -12° | 0.0
2: C3-C4-C5-N6 -110°; C5-N6-C7-N8 179°; N6-C7-N8-H18 58°; C4-C5-O9-C10 11° | 0.0

CC#CC/C(=N\CN)OC:

1: C3-C4-C5-N6 64°; C5-N6-C7-N8 -105°; N6-C7-N8-H18 -54°; C4-C5-O9-C10 180° | 0.0
2: C3-C4-C5-N6 -77°; C5-N6-C7-N8 -180°; N6-C7-N8-H18 -59°; C4-C5-O9-C10 -178° | 3.3
3: C3-C4-C5-N6 84°; C5-N6-C7-N8 80°; N6-C7-N8-H18 174°; C4-C5-O9-C10 178° | 7.7
4: C3-C4-C5-N6 175°; C5-N6-C7-N8 179°; N6-C7-N8-H18 -58°; C4-C5-O9-C10 -179° | 9.2